Enthalpies of homolysis of CCc1cccc(C(=O)COC)c1 (calculated, isolated molecules, 298.15 K, machine-learned potential, ±0.6 kcal/mol)

bond	radicals formed	enthalpy of homolysis (kcal/mol)
C-C	[CH3] + [CH2]c1cccc(C(=O)COC)c1	77.9
C-C	[CH2]C + COCC(=O)c1c[c]ccc1	102.5
C-C	CCc1c[c]ccc1 + COC[C]=O	97.1
C-C	CCc1cccc([C]=O)c1 + [CH2]OC	78.3
C-O	[CH2]C(=O)c1cccc(CC)c1 + C[O]	77.5
C-O	CCc1cccc(C(=O)C[O])c1 + [CH3]	83.3
C-H	[CH2]Cc1cccc(C(=O)COC)c1 + [H]	101.8
C-H	C[CH]c1cccc(C(=O)COC)c1 + [H]	87.7
C-H	CCc1[c]ccc(C(=O)COC)c1 + [H]	112.5
C-H	CCc1c[c]cc(C(=O)COC)c1 + [H]	112.6
C-H	CCc1cc[c]c(C(=O)COC)c1 + [H]	111.9
C-H	CCc1cccc(C(=O)[CH]OC)c1 + [H]	84.2
C-H	[CH2]OCC(=O)c1cccc(CC)c1 + [H]	96.7
C-H	CCc1[c]c(C(=O)COC)ccc1 + [H]	111.6